**Calculated reaction enthalpies from bond strengths (gas phase, 298.15 K, bond dissociation enthalpies in kJ/mol, ±3 kJ/mol)**

CC(=O)Oc1cscc1Cc1ccccc1 + hydrogen peroxide, OO → Oc1cscc1Cc1ccccc1 + peracetic acid, CC(=O)OO
Broken: C-O in CC(=O)Oc1cscc1Cc1ccccc1 429.0, O-O in hydrogen peroxide, OO 209.5
Formed: C-O in Oc1cscc1Cc1ccccc1 469.8, O-O in peracetic acid, CC(=O)OO 191.6
ΔH = 638.5 - 661.4 = -22.9 kJ/mol